# Computed conformers of CNC(=O)[C@H](N)CO (gas phase, atoms numbered as in the SMILES, hydrogens last, from a machine-learned potential, ±0.004 eV)

conformer	shape	ΔE (eV)
1	C1-N2-C3-O4 0°; N2-C3-C5-N6 -27°; C3-C5-N6-H14 -80°; C3-C5-C7-O8 59°; C5-C7-O8-H18 -74°	0.000
2	C1-N2-C3-O4 0°; N2-C3-C5-N6 -21°; C3-C5-N6-H14 -82°; C3-C5-C7-O8 -64°; C5-C7-O8-H18 53°; hydrogen bond O8-H···O4 1.93 Å	0.002
3	C1-N2-C3-O4 -3°; N2-C3-C5-N6 5°; C3-C5-N6-H14 -155°; C3-C5-C7-O8 -65°; C5-C7-O8-H18 41°; hydrogen bond O8-H···O4 1.96 Å	0.051
4	C1-N2-C3-O4 4°; N2-C3-C5-N6 114°; C3-C5-N6-H14 41°; C3-C5-C7-O8 63°; C5-C7-O8-H18 43°; hydrogen bond N2-H···O8 2.08 Å; hydrogen bond O8-H···N6 2.25 Å	0.095
5	C1-N2-C3-O4 1°; N2-C3-C5-N6 -21°; C3-C5-N6-H14 -76°; C3-C5-C7-O8 -176°; C5-C7-O8-H18 173°	0.114